Conformers, calculated (isolated molecules, atoms numbered as in the SMILES, hydrogens last, from a machine-learned potential, ±0.1 kcal/mol)

**CCc1cn[nH]c1C(=O)N([C@H]1CCN[C@H](S(N)(=O)=O)N1)P(C)C**

conformer	shape	ΔE (kcal/mol)
1	C1-C2-C3-C4 -90°; N6-C7-C8-O9 152°; C7-C8-N10-C11 -29°; C8-N10-C11-C12 -36°; N14-C15-S16-N17 60°; N10 on C11 equatorial; S16 on C15 axial; hydrogen bond N6-H···N20 1.94 Å	0.00
2	C1-C2-C3-C4 10°; N6-C7-C8-O9 162°; C7-C8-N10-C11 -41°; C8-N10-C11-C12 -31°; N14-C15-S16-N17 60°; N10 on C11 equatorial; S16 on C15 axial; hydrogen bond N6-H···N20 1.96 Å	1.54
3	C1-C2-C3-C4 129°; N6-C7-C8-O9 -53°; C7-C8-N10-C11 179°; C8-N10-C11-C12 157°; N14-C15-S16-N17 -170°; N10 on C11 equatorial; S16 on C15 axial; hydrogen bond N17-H···O9 2.20 Å	3.77
4	C1-C2-C3-C4 -87°; N6-C7-C8-O9 141°; C7-C8-N10-C11 -30°; C8-N10-C11-C12 -46°; N14-C15-S16-N17 170°; hydrogen bond N6-H···N20 2.06 Å	5.81
5	C1-C2-C3-C4 -59°; N6-C7-C8-O9 -51°; C7-C8-N10-C11 178°; C8-N10-C11-C12 158°; N14-C15-S16-N17 -165°; N10 on C11 equatorial; S16 on C15 axial; hydrogen bond N17-H···O9 2.02 Å	7.23

**CC[C@H](Cl)[N+](=O)[O-]**

conformer	shape	ΔE (kcal/mol)
1	C1-C2-C3-Cl4 179°; C2-C3-N5-O6 -118°	0.00
2	C1-C2-C3-Cl4 63°; C2-C3-N5-O6 -73°	0.40
3	C1-C2-C3-Cl4 -66°; C2-C3-N5-O6 -97°	0.41

**C=C/C(=C/N)[C@H]1Sc2nn(C#N)nc2C[C@@H]1O**

conformer	shape	ΔE (kcal/mol)
1	C1-C2-C3-C4 -177°; C3-C4-N5-H22 163°; C2-C3-C6-S7 119°; C15-C16-O17-H28 -176°	0.00
2	C1-C2-C3-C4 -163°; C3-C4-N5-H22 -167°; C2-C3-C6-S7 -91°; C15-C16-O17-H28 173°	1.48
3	C1-C2-C3-C4 -179°; C3-C4-N5-H22 164°; C2-C3-C6-S7 148°; C15-C16-O17-H28 -81°	1.75
4	C1-C2-C3-C4 44°; C3-C4-N5-H22 -159°; C2-C3-C6-S7 -91°; C15-C16-O17-H28 175°	2.01

**C=C/C(=C\N)[C@H]1Sc2nn(C#N)nc2C[C@@H]1O**

conformer	shape	ΔE (kcal/mol)
1	C1-C2-C3-C4 173°; C3-C4-N5-H22 -158°; C2-C3-C6-S7 159°; C15-C16-O17-H28 -85°	0.00
2	C1-C2-C3-C4 -165°; C3-C4-N5-H22 27°; C2-C3-C6-S7 -74°; C15-C16-O17-H28 -178°	0.07
3	C1-C2-C3-C4 -32°; C3-C4-N5-H22 -156°; C2-C3-C6-S7 -60°; C15-C16-O17-H28 -167°	0.16
4	C1-C2-C3-C4 -33°; C3-C4-N5-H22 -154°; C2-C3-C6-S7 125°; C15-C16-O17-H28 -177°	0.78